Calculated forces (±9 meV/Å), one bond to hydrogen stretched or pressed. Atoms in the order of the SMILES, hydrogens last

| molecule | bond | relaxed length (Å) | length (Å) | force on H, away from its neighbour (meV/Å) | energy above the relaxed shape (meV) |
| --- | --- | --- | --- | --- | --- |
| CCCO[SiH2]C1CC1 | C7–H20 | 1.080 | 1.404 | -4650 | 1018 |
| CP(C)/C=C/C=C/C=C/S | C1–H11 | 1.090 | 0.959 | 6368 | 365 |
| O=C(CCCO)O/N=C\c1ccncc1 | C14–H26 | 1.083 | 1.407 | -4693 | 1033 |
| C=CO[C@H](/C=C/[S@@](C)=O)[C@@H]1CO1 | C1–H14 | 1.077 | 1.294 | -4287 | 565 |
| CC(=O)CCC(=O)C(=O)CCl | C10–H19 | 1.088 | 1.198 | -2666 | 162 |
| C=CC[C@H](N)Cc1ccncc1 | C3–H17 | 1.093 | 1.203 | -2586 | 159 |